# Calculated bonds broken and formed (gas phase, 298.15 K, bond dissociation enthalpies in kJ/mol, machine-learned potential, ±3 kJ/mol)

OCc1ccc2c(-c3ccccc3)c[nH]c2c1 + O (water) → Oc1ccc2c(-c3ccccc3)c[nH]c2c1 + CO (methanol); broken C-C in OCc1ccc2c(-c3ccccc3)c[nH]c2c1 416, O-H in O (water) 496; formed C-O in Oc1ccc2c(-c3ccccc3)c[nH]c2c1 464, C-H in CO (methanol) 402; ΔH 912 - 866 = 46 kJ/mol